**Bond lengths and angles, computed (isolated molecules, atoms numbered as in the SMILES, hydrogens last)**

C=C(C)/C=C\[C@@H](C=O)c1ccc(Cl)cc1:

bond	length (Å)
C1=C2	1.338
C2-C3	1.502
C2-C4	1.473
C4=C5	1.339
C5-C6	1.499
C6-C7	1.521
C7=O8	1.205
C6-C9	1.518
C9:C10	1.393
C10:C11	1.391
C11:C12	1.387
C12-Cl13	1.730
C12:C14	1.389
C14:C15	1.388
C15:C9	1.396

angle	value (degrees)
C1-C2-C3	122.0
C1-C2-C4	122.5
C3-C2-C4	115.5
C2-C4-C5	127.4
C4-C5-C6	125.9
C5-C6-C7	111.4
C5-C6-C9	113.9
C7-C6-C9	106.5
C6-C7-O8	124.8
C6-C9-C10	121.0
C6-C9-C15	120.2
C10-C9-C15	118.8
C9-C10-C11	121.0
C10-C11-C12	119.1

O=C(N[C@@H]1CNCC[C@@H]2CCOC[C@@H]21)c1ccccc1:

bond	length (Å)
O1=C2	1.223
C2-N3	1.355
N3-C4	1.452
C4-C5	1.533
C5-N6	1.463
N6-C7	1.458
C7-C8	1.522
C8-C9	1.534
C9-C10	1.533
C10-C11	1.516
C11-O12	1.414
O12-C13	1.416
C13-C14	1.528
C2-C15	1.498
C15:C16	1.395
C16:C17	1.391
C17:C18	1.390
C18:C19	1.392
C19:C20	1.388
C14-C4	1.551
C20:C15	1.394
C14-C9	1.539

angle	value (degrees)
O1-C2-N3	122.9
O1-C2-C15	121.4
N3-C2-C15	115.7
C2-N3-C4	122.2
N3-C4-C5	106.6
N3-C4-C14	114.0
C5-C4-C14	114.8
C4-C5-N6	111.5
C5-N6-C7	115.6
N6-C7-C8	112.9
C7-C8-C9	112.8
C8-C9-C10	112.7
C8-C9-C14	114.0
C10-C9-C14	108.5

O=C(N[C@@H]1CNCC[C@H]2CCOC[C@@H]21)c1ccccc1:

bond	length (Å)
O1=C2	1.223
C2-N3	1.355
N3-C4	1.469
C4-C5	1.529
C5-N6	1.454
N6-C7	1.457
C7-C8	1.515
C8-C9	1.533
C9-C10	1.537
C10-C11	1.512
C11-O12	1.416
O12-C13	1.411
C13-C14	1.532
C2-C15	1.498
C15:C16	1.395
C16:C17	1.391
C17:C18	1.390
C18:C19	1.392
C19:C20	1.388
C14-C4	1.555
C20:C15	1.394
C14-C9	1.540

angle	value (degrees)
O1-C2-N3	123.1
O1-C2-C15	121.4
N3-C2-C15	115.5
C2-N3-C4	124.9
N3-C4-C5	108.0
N3-C4-C14	114.3
C5-C4-C14	116.9
C4-C5-N6	112.7
C5-N6-C7	112.2
N6-C7-C8	112.1
C7-C8-C9	118.0
C8-C9-C10	105.6
C8-C9-C14	113.1
C10-C9-C14	109.4

C[Si](C)(C)c1cc2nc(OCCO)nnc2nn1:

bond	length (Å)
C1-Si2	1.866
Si2-C3	1.861
Si2-C4	1.860
Si2-C5	1.892
C5:C6	1.377
C6:C7	1.401
C7:N8	1.361
N8:C9	1.302
C9-O10	1.325
O10-C11	1.442
C11-C12	1.510
C12-O13	1.413
C9:N14	1.389
N14:N15	1.282
N15:C16	1.373
C16:N17	1.356
N17:N18	1.298
N18:C5	1.381
C16:C7	1.396

angle	value (degrees)
C1-Si2-C3	111.3
C1-Si2-C4	111.3
C1-Si2-C5	107.8
C3-Si2-C4	111.2
C3-Si2-C5	107.4
C4-Si2-C5	107.5
Si2-C5-C6	125.2
Si2-C5-N18	113.0
C6-C5-N18	121.9
C5-C6-C7	117.7
C6-C7-N8	122.9
C6-C7-C16	116.6
N8-C7-C16	120.6
C7-N8-C9	113.9

O=C(O[C@@]1(C#C[N+](=O)[O-])SCN[C@@H]1C(=O)O)c1cnsn1:

bond	length (Å)
O1=C2	1.201
C2-O3	1.347
O3-C4	1.443
C4-C5	1.455
C5#C6	1.201
C6-N7	1.396
N7=O8	1.222
N7-O9	1.224
C4-S10	1.807
S10-C11	1.858
C11-N12	1.443
N12-C13	1.442
C13-C14	1.521
C14=O15	1.199
C14-O16	1.342
C2-C17	1.481
C17:C18	1.418
C18:N19	1.321
N19:S20	1.627
S20:N21	1.618
C13-C4	1.566
N21:C17	1.325

angle	value (degrees)
O1-C2-O3	124.8
O1-C2-C17	123.2
O3-C2-C17	112.0
C2-O3-C4	116.3
O3-C4-C5	111.0
O3-C4-S10	112.3
O3-C4-C13	102.7
C5-C4-S10	111.7
C5-C4-C13	113.2
S10-C4-C13	105.7
C4-C5-C6	174.9
C5-C6-N7	178.9
C6-N7-O8	117.0
C6-N7-O9	116.5

c1cc(C[C@@]23CCCS[C@@H]2CNC3)c2cccnc2c1:

bond	length (Å)
C1:C2	1.412
C2:C3	1.377
C3-C4	1.506
C4-C5	1.539
C5-C6	1.538
C6-C7	1.526
C7-C8	1.520
C8-S9	1.808
S9-C10	1.802
C10-C11	1.532
C11-N12	1.474
N12-C13	1.470
C3:C14	1.429
C14:C15	1.416
C15:C16	1.368
C16:C17	1.412
C17:N18	1.312
N18:C19	1.365
C19:C20	1.415
C20:C1	1.369
C10-C5	1.540
C19:C14	1.421
C13-C5	1.530

angle	value (degrees)
C2-C1-C20	120.4
C1-C2-C3	121.8
C2-C3-C4	119.6
C2-C3-C14	118.5
C4-C3-C14	121.9
C3-C4-C5	116.3
C4-C5-C6	109.4
C4-C5-C10	113.0
C4-C5-C13	114.8
C6-C5-C10	111.3
C6-C5-C13	108.7
C10-C5-C13	99.3
C5-C6-C7	115.2
C6-C7-C8	112.0